Conformers, calculated (gas phase, atoms numbered as in the SMILES, hydrogens last, ±0.4 kJ/mol)

**CC(C)[C@]1(F)[C@H](C(=O)O)CO[C@H]1C(N)=O**

conformer: shape | ΔE (kJ/mol)
1: C1-C2-C4-F5 -168°; C4-C6-C7-O8 -73°; C6-C7-O9-H24 180°; O11-C12-C13-N14 6°; C12-C13-N14-H28 179° | 0.00
2: C1-C2-C4-F5 69°; C4-C6-C7-O8 -28°; C6-C7-O9-H24 177°; O11-C12-C13-N14 14°; C12-C13-N14-H28 -15° | 4.41
3: C1-C2-C4-F5 -32°; C4-C6-C7-O8 -85°; C6-C7-O9-H24 -179°; O11-C12-C13-N14 13°; C12-C13-N14-H28 -3° | 5.98
4: C1-C2-C4-F5 -56°; C4-C6-C7-O8 -114°; C6-C7-O9-H24 179°; O11-C12-C13-N14 18°; C12-C13-N14-H28 -176° | 8.11
5: C1-C2-C4-F5 -59°; C4-C6-C7-O8 48°; C6-C7-O9-H24 -177°; O11-C12-C13-N14 19°; C12-C13-N14-H28 -176° | 12.23

**CC(C)[C@]1(F)C[C@H](Cl)[C@H](CCO)[C@H](CCO)[C@H]1F**

1: C1-C2-C4-F5 -170°; C7-C9-C10-C11 106°; C9-C10-C11-O12 65°; C10-C11-O12-H34 72°; C9-C13-C14-C15 64°; C2 on C4 equatorial; F5 on C4 axial; Cl8 on C7 equatorial; C10 on C9 axial; C14 on C13 equatorial; F18 on C17 equatorial | 0.00
2: C1-C2-C4-F5 -40°; C7-C9-C10-C11 162°; C9-C10-C11-O12 -64°; C10-C11-O12-H34 173°; C9-C13-C14-C15 -180° | 8.02
3: C1-C2-C4-F5 65°; C7-C9-C10-C11 161°; C9-C10-C11-O12 -61°; C10-C11-O12-H34 -69°; C9-C13-C14-C15 177° | 14.03
4: C1-C2-C4-F5 -169°; C7-C9-C10-C11 -54°; C9-C10-C11-O12 -178°; C10-C11-O12-H34 58°; C9-C13-C14-C15 57°; C2 on C4 equatorial; F5 on C4 axial; Cl8 on C7 equatorial; C10 on C9 axial; C14 on C13 equatorial; F18 on C17 equatorial | 14.54
5: C1-C2-C4-F5 65°; C7-C9-C10-C11 162°; C9-C10-C11-O12 -178°; C10-C11-O12-H34 -66°; C9-C13-C14-C15 175° | 14.87

**CC(C)[C@]1(F)C[C@@H](Cl)[C@H](CCO)[C@@H](CCO)[C@@H]1F**

1: C1-C2-C4-F5 59°; C7-C9-C10-C11 139°; C9-C10-C11-O12 60°; C10-C11-O12-H34 175°; C9-C13-C14-C15 -59°; C2 on C4 equatorial; F5 on C4 axial; Cl8 on C7 axial; C10 on C9 axial; C14 on C13 axial; F18 on C17 axial; hydrogen bond O16-H···O12 1.97 Å | 0.00
2: C1-C2-C4-F5 65°; C7-C9-C10-C11 126°; C9-C10-C11-O12 -55°; C10-C11-O12-H34 -42°; C9-C13-C14-C15 67° | 8.23
3: C1-C2-C4-F5 66°; C7-C9-C10-C11 -45°; C9-C10-C11-O12 -60°; C10-C11-O12-H34 178°; C9-C13-C14-C15 -103°; C2 on C4 axial; F5 on C4 equatorial; Cl8 on C7 equatorial; C10 on C9 equatorial; C14 on C13 equatorial; F18 on C17 equatorial | 9.79
4: C1-C2-C4-F5 63°; C7-C9-C10-C11 59°; C9-C10-C11-O12 59°; C10-C11-O12-H34 -82°; C9-C13-C14-C15 -96° | 12.64
5: C1-C2-C4-F5 167°; C7-C9-C10-C11 60°; C9-C10-C11-O12 58°; C10-C11-O12-H34 -83°; C9-C13-C14-C15 -174° | 13.14

**CC(C)[C@]1(F)C[C@@H](Cl)[C@@H](CCO)[C@H](CCO)[C@H]1F**

1: C1-C2-C4-F5 63°; C7-C9-C10-C11 -152°; C9-C10-C11-O12 45°; C10-C11-O12-H34 59°; C9-C13-C14-C15 -76°; C2 on C4 equatorial; F5 on C4 axial; Cl8 on C7 axial; C10 on C9 equatorial; C14 on C13 equatorial; F18 on C17 equatorial; hydrogen bond O16-H···O12 1.95 Å | 0.00
2: C1-C2-C4-F5 63°; C7-C9-C10-C11 -51°; C9-C10-C11-O12 -54°; C10-C11-O12-H34 -176°; C9-C13-C14-C15 101°; C2 on C4 equatorial; F5 on C4 axial; Cl8 on C7 axial; C10 on C9 equatorial; C14 on C13 equatorial; F18 on C17 equatorial | 2.13
3: C1-C2-C4-F5 63°; C7-C9-C10-C11 -51°; C9-C10-C11-O12 -64°; C10-C11-O12-H34 44°; C9-C13-C14-C15 -72°; C2 on C4 equatorial; F5 on C4 axial; Cl8 on C7 axial; C10 on C9 equatorial; C14 on C13 equatorial; F18 on C17 equatorial | 2.51
4: C1-C2-C4-F5 64°; C7-C9-C10-C11 -47°; C9-C10-C11-O12 -54°; C10-C11-O12-H34 -174°; C9-C13-C14-C15 176°; C2 on C4 equatorial; F5 on C4 axial; Cl8 on C7 axial; C10 on C9 equatorial; C14 on C13 equatorial; F18 on C17 equatorial | 3.14
5: C1-C2-C4-F5 63°; C7-C9-C10-C11 -49°; C9-C10-C11-O12 -171°; C10-C11-O12-H34 -69°; C9-C13-C14-C15 -174°; C2 on C4 equatorial; F5 on C4 axial; Cl8 on C7 axial; C10 on C9 equatorial; C14 on C13 equatorial; F18 on C17 equatorial | 6.56

**CC(C)[C@]1(N(C)C)[C@H](C(=O)O)[C@@H]1C(F)(F)CSc1cc(O)[nH]n1**

1: C1-C2-C4-N5 62°; C2-C4-N5-C6 109°; C4-C8-C9-O10 -40°; C8-C9-O11-H38 -180°; C8-C12-C13-F14 40° | 0.00
2: C1-C2-C4-N5 63°; C2-C4-N5-C6 -65°; C4-C8-C9-O10 -64°; C8-C9-O11-H38 180°; C8-C12-C13-F14 -65° | 8.61
3: C1-C2-C4-N5 60°; C2-C4-N5-C6 115°; C4-C8-C9-O10 -64°; C8-C9-O11-H38 -180°; C8-C12-C13-F14 -64° | 10.79
4: C1-C2-C4-N5 69°; C2-C4-N5-C6 -60°; C4-C8-C9-O10 -47°; C8-C9-O11-H38 180°; C8-C12-C13-F14 172° | 12.13

**CC(C)[C@]1(N(C)C)[C@H](C(F)(F)CSc2cc(O)[nH]n2)[C@H]1C(=O)O**

1: C1-C2-C4-N5 96°; C2-C4-N5-C6 -65°; C4-C8-C9-F10 -35°; C8-C9-C12-S13 -53°; C9-C12-S13-C14 97° | 0.00
2: C1-C2-C4-N5 60°; C2-C4-N5-C6 95°; C4-C8-C9-F10 -50°; C8-C9-C12-S13 -50°; C9-C12-S13-C14 -64° | 6.81
3: C1-C2-C4-N5 -78°; C2-C4-N5-C6 -81°; C4-C8-C9-F10 -168°; C8-C9-C12-S13 54°; C9-C12-S13-C14 80° | 8.75
4: C1-C2-C4-N5 -75°; C2-C4-N5-C6 56°; C4-C8-C9-F10 -55°; C8-C9-C12-S13 177°; C9-C12-S13-C14 176° | 12.62
5: C1-C2-C4-N5 97°; C2-C4-N5-C6 59°; C4-C8-C9-F10 -34°; C8-C9-C12-S13 55°; C9-C12-S13-C14 79° | 16.39